Vibrations, computed (isolated molecules, harmonic)

CP(C)[C@]12CCN[C@@H]1CN[C@H](CCO)CC2, C12H25N2OP

Frequencies (harmonic, cm-1): 44, 49, 64, 100, 108, 140, 160, 174, 193, 214, 217, 236, 240, 255, 258, 272, 290, 308, 331, 376, 382, 422, 462, 511, 517, 542, 589, 612, 684, 696, 727, 744, 798, 829, 832, 847, 855, 869, 883, 901, 912, 937, 962, 966, 973, 1020, 1046, 1053, 1058, 1076, 1089, 1096, 1113, 1134, 1143, 1149, 1168, 1192, 1209, 1214, 1252, 1258, 1264, 1280, 1300, 1303, 1311, 1316, 1325, 1328, 1338, 1353, 1377, 1386, 1391, 1399, 1406, 1409, 1448, 1450, 1462, 1468, 1469, 1475, 1481, 1484, 1495, 1498, 1506, 1524, 1533, 1536, 2902, 3003, 3004, 3007, 3010, 3014, 3024, 3028, 3029, 3046, 3047, 3056, 3061, 3065, 3069, 3079, 3085, 3097, 3107, 3108, 3127, 3145, 3507, 3535, 3866
Zero-point energy: 231.7 kcal/mol
Entropy at 298.15 K (vibrations below 60 cm^-1 counted as 60): 556.2 J/(mol K)
Rotational constants (GHz): 0.831, 0.301, 0.270

CP(C)[C@]12CCN[C@H]1c1ncsc12, C9H13N2PS

Frequencies (harmonic, cm-1): 53, 64, 101, 117, 164, 193, 204, 218, 238, 276, 284, 323, 362, 426, 490, 532, 590, 599, 643, 676, 690, 723, 730, 775, 794, 804, 824, 835, 876, 899, 925, 926, 944, 961, 966, 1036, 1065, 1090, 1144, 1154, 1191, 1231, 1258, 1264, 1313, 1317, 1330, 1344, 1361, 1392, 1412, 1463, 1467, 1473, 1476, 1478, 1484, 1508, 1552, 3019, 3028, 3035, 3062, 3100, 3102, 3108, 3116, 3124, 3126, 3126, 3226, 3525
Zero-point energy: 131.1 kcal/mol
Entropy at 298.15 K (vibrations below 60 cm^-1 counted as 60): 469.5 J/(mol K)
Rotational constants (GHz): 0.825, 0.638, 0.477

CP(C)[C@]12CCN[C@@H]1c1ncsc12, C9H13N2PS

Frequencies (harmonic, cm-1): 64, 83, 128, 158, 188, 207, 212, 221, 241, 270, 285, 329, 356, 394, 488, 524, 570, 626, 645, 691, 705, 732, 747, 774, 785, 813, 826, 831, 863, 878, 896, 925, 929, 962, 965, 1014, 1040, 1092, 1147, 1195, 1236, 1241, 1261, 1268, 1282, 1316, 1330, 1335, 1367, 1369, 1398, 1461, 1467, 1476, 1476, 1480, 1483, 1490, 1507, 3020, 3025, 3028, 3058, 3080, 3108, 3113, 3116, 3122, 3127, 3142, 3229, 3481
Zero-point energy: 131.1 kcal/mol
Entropy at 298.15 K (vibrations below 60 cm^-1 counted as 60): 460.5 J/(mol K)
Rotational constants (GHz): 0.965, 0.598, 0.489

CP(C)[C@]12CCNC[C@H]1NCN2C(F)F, C9H18F2N3P

Frequencies (harmonic, cm-1): 55, 60, 68, 103, 146, 160, 175, 202, 212, 214, 238, 252, 270, 289, 313, 335, 370, 388, 475, 501, 519, 559, 596, 638, 679, 695, 728, 746, 781, 828, 855, 865, 874, 897, 902, 918, 930, 952, 966, 976, 1014, 1043, 1074, 1082, 1113, 1126, 1142, 1168, 1185, 1204, 1237, 1258, 1270, 1306, 1309, 1324, 1328, 1349, 1358, 1368, 1381, 1393, 1400, 1422, 1450, 1466, 1472, 1474, 1482, 1486, 1489, 1495, 1523, 1530, 1531, 2981, 3024, 3028, 3034, 3044, 3044, 3048, 3083, 3087, 3089, 3112, 3118, 3124, 3127, 3132, 3154, 3500, 3579
Zero-point energy: 176.3 kcal/mol
Entropy at 298.15 K (vibrations below 60 cm^-1 counted as 60): 516.1 J/(mol K)
Rotational constants (GHz): 0.621, 0.568, 0.421

CP(C)[C@]12CCNC[C@@H]1NCN2C(F)F, C9H18F2N3P

Frequencies (harmonic, cm-1): 45, 61, 90, 133, 161, 174, 209, 210, 238, 251, 256, 282, 288, 304, 316, 336, 374, 418, 469, 504, 524, 540, 590, 621, 638, 697, 726, 749, 789, 830, 840, 850, 868, 903, 906, 933, 960, 970, 975, 992, 1010, 1040, 1081, 1107, 1118, 1143, 1149, 1168, 1195, 1201, 1212, 1240, 1267, 1303, 1312, 1319, 1322, 1337, 1344, 1367, 1374, 1393, 1413, 1426, 1438, 1451, 1462, 1474, 1478, 1489, 1492, 1498, 1503, 1512, 1548, 2907, 3021, 3022, 3033, 3035, 3053, 3056, 3089, 3094, 3104, 3107, 3109, 3116, 3130, 3148, 3153, 3510, 3534
Zero-point energy: 176.4 kcal/mol
Entropy at 298.15 K (vibrations below 60 cm^-1 counted as 60): 504.0 J/(mol K)
Rotational constants (GHz): 0.673, 0.508, 0.430

CP(C)[C@]12CCNC[C@H]1NCN2CC(=O)c1cnncn1, C13H21N6OP

Frequencies (harmonic, cm-1): 23, 37, 51, 70, 81, 98, 119, 141, 159, 164, 179, 190, 194, 228, 237, 254, 268, 279, 322, 352, 356, 360, 376, 407, 441, 453, 474, 503, 518, 546, 605, 637, 674, 692, 720, 725, 729, 778, 804, 813, 831, 837, 860, 875, 906, 908, 921, 935, 961, 965, 974, 983, 986, 998, 1005, 1049, 1066, 1086, 1108, 1126, 1131, 1152, 1156, 1160, 1173, 1177, 1203, 1232, 1242, 1256, 1268, 1290, 1299, 1310, 1320, 1327, 1328, 1341, 1350, 1366, 1371, 1384, 1408, 1425, 1461, 1465, 1469, 1471, 1476, 1479, 1485, 1486, 1502, 1520, 1531, 1539, 1568, 1599, 1761, 2950, 2967, 2995, 3012, 3025, 3031, 3032, 3065, 3070, 3084, 3084, 3094, 3103, 3109, 3118, 3130, 3134, 3205, 3221, 3525, 3566
Zero-point energy: 219.3 kcal/mol
Entropy at 298.15 K (vibrations below 60 cm^-1 counted as 60): 607.2 J/(mol K)
Rotational constants (GHz): 0.549, 0.210, 0.204